Reaction energies, calculated (gas phase, 298.15 K, machine-learned potential, ±0.03 eV):

{"reaction": "COC(=O)c1cc(OC)ccn1 + nitric acid, O[N+](=O)[O-] ⇌ COC(=O)c1cc(OC)c([N+](=O)[O-])cn1 + water, O", "delta_h_ev": -0.974, "delta_g_ev": -0.923}
{"reaction": "COC(=O)c1cc(OC)ccn1 + chlorine, ClCl ⇌ COc1ccnc(C(=O)OCCl)c1 + hydrogen chloride, Cl", "delta_h_ev": -1.217, "delta_g_ev": -1.180}
{"reaction": "COC(=O)c1cc(OC)ccn1 + chlorine, ClCl ⇌ COC(=O)c1cc(OCCl)ccn1 + hydrogen chloride, Cl", "delta_h_ev": -1.253, "delta_g_ev": -1.225}
{"reaction": "COC(=O)c1cc(OC)ccn1 + water, O ⇌ methanol, CO + COc1ccnc(C(=O)O)c1", "delta_h_ev": 0.036, "delta_g_ev": -0.004}
{"reaction": "COC(=O)c1cc(OC)ccn1 + chlorine, ClCl ⇌ COC(=O)c1cc(OC)c(Cl)cn1 + hydrogen chloride, Cl", "delta_h_ev": -1.168, "delta_g_ev": -1.147}
{"reaction": "COC(=O)c1cc(OC)ccn1 + nitric acid, O[N+](=O)[O-] ⇌ COC(=O)c1nccc(OC)c1[N+](=O)[O-] + water, O", "delta_h_ev": -0.803, "delta_g_ev": -0.744}
{"reaction": "COC(=O)c1cc(OC)ccn1 + chlorine, ClCl ⇌ COC(=O)c1cc(OC)cc(Cl)n1 + hydrogen chloride, Cl", "delta_h_ev": -1.314, "delta_g_ev": -1.293}
{"reaction": "COC(=O)c1cc(S)ccn1 + chlorine, ClCl ⇌ O=C(OCCl)c1cc(S)ccn1 + hydrogen chloride, Cl", "delta_h_ev": -1.210, "delta_g_ev": -1.174}
{"reaction": "COC(=O)c1cc(S)ccn1 + water, O ⇌ methanol, CO + O=C(O)c1cc(S)ccn1", "delta_h_ev": 0.062, "delta_g_ev": 0.023}
{"reaction": "COC(=O)c1cc(S)ccn1 + chlorine, ClCl ⇌ COC(=O)c1cc(S)cc(Cl)n1 + hydrogen chloride, Cl", "delta_h_ev": -1.308, "delta_g_ev": -1.287}
{"reaction": "COC(=O)c1cc(S)ccn1 + nitric acid, O[N+](=O)[O-] ⇌ COC(=O)c1cc(S)cc([N+](=O)[O-])n1 + water, O", "delta_h_ev": -1.190, "delta_g_ev": -1.130}
{"reaction": "COC(=O)c1cc(S)ccn1 + chlorine, ClCl ⇌ COC(=O)c1nccc(S)c1Cl + hydrogen chloride, Cl", "delta_h_ev": -1.041, "delta_g_ev": -1.019}
{"reaction": "COC(=O)c1cc(S)ccn1 + nitric acid, O[N+](=O)[O-] ⇌ COC(=O)c1cc(S)c([N+](=O)[O-])cn1 + water, O", "delta_h_ev": -1.074, "delta_g_ev": -1.000}
{"reaction": "COC(=O)c1cc(SC)ccn1 + chlorine, ClCl ⇌ COC(=O)c1cc(SC)c(Cl)cn1 + hydrogen chloride, Cl", "delta_h_ev": -1.235, "delta_g_ev": -1.204}
{"reaction": "COC(=O)c1cc(SC)ccn1 + chlorine, ClCl ⇌ COC(=O)c1cc(SCCl)ccn1 + hydrogen chloride, Cl", "delta_h_ev": -1.039, "delta_g_ev": -1.008}
{"reaction": "COC(=O)c1cc(SC)ccn1 + water, O ⇌ methanol, CO + CSc1ccnc(C(=O)O)c1", "delta_h_ev": 0.047, "delta_g_ev": 0.008}
{"reaction": "COC(=O)c1cc(SC)ccn1 + chlorine, ClCl ⇌ COC(=O)c1cc(SC)cc(Cl)n1 + hydrogen chloride, Cl", "delta_h_ev": -1.314, "delta_g_ev": -1.291}
{"reaction": "COC(=O)c1cc(SC)ccn1 + nitric acid, O[N+](=O)[O-] ⇌ COC(=O)c1cc(SC)cc([N+](=O)[O-])n1 + water, O", "delta_h_ev": -1.213, "delta_g_ev": -1.151}
{"reaction": "COC(=O)c1cc(SC)ccn1 + methane, C ⇌ methyl formate, COC=O + CSc1ccnc(C)c1", "delta_h_ev": 0.255, "delta_g_ev": 0.130}
{"reaction": "COC(=O)c1cc(SC)ccn1 + hydrogen peroxide, OO ⇌ COC(=O)c1cc(S(C)=O)ccn1 + water, O", "delta_h_ev": -2.090, "delta_g_ev": -2.028}
{"reaction": "COC(=O)c1cc(SC)ccn1 + nitric acid, O[N+](=O)[O-] ⇌ COC(=O)c1nccc(SC)c1[N+](=O)[O-] + water, O", "delta_h_ev": -0.762, "delta_g_ev": -0.699}
{"reaction": "COC(=O)c1ccnc(-c2ccccc2)c1 + nitric acid, O[N+](=O)[O-] ⇌ COC(=O)c1cc(-c2ccccc2)nc([N+](=O)[O-])c1 + water, O", "delta_h_ev": -1.240, "delta_g_ev": -1.181}
{"reaction": "COC(=O)c1ccnc(-c2ccccc2)c1 + chlorine, ClCl ⇌ COC(=O)c1ccnc(-c2ccc(Cl)cc2)c1 + hydrogen chloride, Cl", "delta_h_ev": -1.280, "delta_g_ev": -1.258}
{"reaction": "COC(=O)c1ccnc(-c2ccccc2)c1 + chlorine, ClCl ⇌ COC(=O)c1ccnc(-c2ccccc2)c1Cl + hydrogen chloride, Cl", "delta_h_ev": -0.897, "delta_g_ev": -0.875}
{"reaction": "COC(=O)c1ccnc(-c2ccccc2)c1 + water, O ⇌ methanol, CO + O=C(O)c1ccnc(-c2ccccc2)c1", "delta_h_ev": 0.228, "delta_g_ev": 0.172}
{"reaction": "COC(=O)c1ccnc(-c2ccccc2)c1 + nitric acid, O[N+](=O)[O-] ⇌ COC(=O)c1ccnc(-c2ccccc2[N+](=O)[O-])c1 + water, O", "delta_h_ev": -1.114, "delta_g_ev": -1.041}
{"reaction": "COC(=O)c1ccnc(-c2ccccc2)c1 + chlorine, ClCl ⇌ O=C(OCCl)c1ccnc(-c2ccccc2)c1 + hydrogen chloride, Cl", "delta_h_ev": -1.201, "delta_g_ev": -1.161}
{"reaction": "COC(=O)c1ccnc(-c2ccccc2)c1 + methane, C ⇌ methyl formate, COC=O + Cc1ccnc(-c2ccccc2)c1", "delta_h_ev": 0.342, "delta_g_ev": 0.211}
{"reaction": "COC(=O)c1ccnc(Br)c1 + nitric acid, O[N+](=O)[O-] ⇌ COC(=O)c1cc(Br)ncc1[N+](=O)[O-] + water, O", "delta_h_ev": -0.915, "delta_g_ev": -0.854}
{"reaction": "COC(=O)c1ccnc(Br)c1 + nitric acid, O[N+](=O)[O-] ⇌ COC(=O)c1cc(Br)nc([N+](=O)[O-])c1 + water, O", "delta_h_ev": -1.137, "delta_g_ev": -1.075}
{"reaction": "COC(=O)c1ccnc(Br)c1 + chlorine, ClCl ⇌ O=C(OCCl)c1ccnc(Br)c1 + hydrogen chloride, Cl", "delta_h_ev": -1.129, "delta_g_ev": -1.110}
{"reaction": "COC(=O)c1ccnc(Br)c1 + chlorine, ClCl ⇌ COC(=O)c1cc(Cl)nc(Br)c1 + hydrogen chloride, Cl", "delta_h_ev": -1.271, "delta_g_ev": -1.246}
{"reaction": "COC(=O)c1ccnc(Br)c1 + chlorine, ClCl ⇌ COC(=O)c1ccnc(Br)c1Cl + hydrogen chloride, Cl", "delta_h_ev": -0.932, "delta_g_ev": -0.910}
{"reaction": "COC(=O)c1ccnc(Br)c1 + water, O ⇌ methanol, CO + O=C(O)c1ccnc(Br)c1", "delta_h_ev": 0.237, "delta_g_ev": 0.186}
{"reaction": "COC(=O)c1ccnc(Br)c1 + hydrogen chloride, Cl ⇌ COC(=O)c1ccnc(Cl)c1 + hydrogen bromide, Br", "delta_h_ev": 0.024, "delta_g_ev": 0.024}
{"reaction": "COC(=O)c1ccnc(Br)c1 + methane, C ⇌ methyl formate, COC=O + Cc1ccnc(Br)c1", "delta_h_ev": 0.304, "delta_g_ev": 0.182}
{"reaction": "COC(=O)c1ccnc(C(=O)OC)c1 + chlorine, ClCl ⇌ COC(=O)c1cc(C(=O)OC)c(Cl)cn1 + hydrogen chloride, Cl", "delta_h_ev": -1.030, "delta_g_ev": -1.007}
{"reaction": "COC(=O)c1ccnc(C(=O)OC)c1 + chlorine, ClCl ⇌ COC(=O)c1ccnc(C(=O)OCCl)c1 + hydrogen chloride, Cl", "delta_h_ev": -1.209, "delta_g_ev": -1.171}
{"reaction": "COC(=O)c1ccnc(C(=O)OC)c1 + methane, C ⇌ COC(=O)c1cc(C)ccn1 + methyl formate, COC=O", "delta_h_ev": 0.316, "delta_g_ev": 0.191}
{"reaction": "COC(=O)c1ccnc(C(=O)OC)c1 + water, O ⇌ methanol, CO + COC(=O)c1cc(C(=O)O)ccn1", "delta_h_ev": 0.235, "delta_g_ev": 0.182}
{"reaction": "COC(=O)c1ccnc(C(=O)OC)c1 + methane, C ⇌ COC(=O)c1ccnc(C)c1 + methyl formate, COC=O", "delta_h_ev": 0.222, "delta_g_ev": 0.096}
{"reaction": "COC(=O)c1ccnc(C(=O)OC)c1 + water, O ⇌ methanol, CO + COC(=O)c1ccnc(C(=O)O)c1", "delta_h_ev": 0.082, "delta_g_ev": 0.039}
{"reaction": "COC(=O)c1ccnc(C(=O)OC)c1 + chlorine, ClCl ⇌ COC(=O)c1cc(C(=O)OCCl)ccn1 + hydrogen chloride, Cl", "delta_h_ev": -1.129, "delta_g_ev": -1.107}
{"reaction": "COC(=O)c1ccnc(C(=O)OC)c1 + nitric acid, O[N+](=O)[O-] ⇌ COC(=O)c1cc(C(=O)OC)nc([N+](=O)[O-])c1 + water, O", "delta_h_ev": -1.163, "delta_g_ev": -1.104}
{"reaction": "COC(=O)c1ccnc(C(C)=O)c1 + chlorine, ClCl ⇌ COC(=O)c1cc(Cl)nc(C(C)=O)c1 + hydrogen chloride, Cl", "delta_h_ev": -1.295, "delta_g_ev": -1.272}
{"reaction": "COC(=O)c1ccnc(C(C)=O)c1 + chlorine, ClCl ⇌ COC(=O)c1ccnc(C(=O)CCl)c1 + hydrogen chloride, Cl", "delta_h_ev": -1.050, "delta_g_ev": -1.017}
{"reaction": "COC(=O)c1ccnc(C(C)=O)c1 + hydrogen, [H][H] ⇌ COC(=O)c1ccnc(C(C)O)c1", "delta_h_ev": -0.628, "delta_g_ev": -0.231}
{"reaction": "COC(=O)c1ccnc(C(C)=O)c1 + water, O ⇌ CC(=O)c1cc(C(=O)O)ccn1 + methanol, CO", "delta_h_ev": 0.236, "delta_g_ev": 0.183}
{"reaction": "COC(=O)c1ccnc(C(C)=O)c1 + hydrogen cyanide, C#N ⇌ COC(=O)c1ccnc(C(C)(O)C#N)c1", "delta_h_ev": -0.429, "delta_g_ev": 0.084}
{"reaction": "COC(=O)c1ccnc(C(C)=O)c1 + methanol, CO ⇌ COC(=O)c1ccnc(C(C)(O)OC)c1", "delta_h_ev": -0.403, "delta_g_ev": 0.189}
{"reaction": "COC(=O)c1ccnc(C(C)=O)c1 + methane, C ⇌ ethane, CC + COC(=O)c1ccnc(C=O)c1", "delta_h_ev": 0.435, "delta_g_ev": 0.405}
{"reaction": "COC(=O)c1ccnc(C(C)=O)c1 + methane, C ⇌ acetaldehyde, CC=O + COC(=O)c1ccnc(C)c1", "delta_h_ev": 0.397, "delta_g_ev": 0.277}
{"reaction": "COC(=O)c1ccnc(C(C)C)c1 + nitric acid, O[N+](=O)[O-] ⇌ COC(=O)c1cc(C(C)C)ncc1[N+](=O)[O-] + water, O", "delta_h_ev": -0.993, "delta_g_ev": -0.935}
{"reaction": "COC(=O)c1ccnc(C(C)C)c1 + water, O ⇌ CC(C)c1cc(C(=O)O)ccn1 + methanol, CO", "delta_h_ev": 0.225, "delta_g_ev": 0.170}
{"reaction": "COC(=O)c1ccnc(C(C)C)c1 + nitric acid, O[N+](=O)[O-] ⇌ COC(=O)c1cc(C(C)C)nc([N+](=O)[O-])c1 + water, O", "delta_h_ev": -1.248, "delta_g_ev": -1.190}
{"reaction": "COC(=O)c1ccnc(C(C)C)c1 + chlorine, ClCl ⇌ COC(=O)c1ccnc(C(C)(C)Cl)c1 + hydrogen chloride, Cl", "delta_h_ev": -1.334, "delta_g_ev": -1.287}
{"reaction": "COC(=O)c1ccnc(C(C)C)c1 + chlorine, ClCl ⇌ CC(C)c1cc(C(=O)OCCl)ccn1 + hydrogen chloride, Cl", "delta_h_ev": -1.204, "delta_g_ev": -1.166}
{"reaction": "COC(=O)c1ccnc(C(C)C)c1 + chlorine, ClCl ⇌ COC(=O)c1cc(Cl)nc(C(C)C)c1 + hydrogen chloride, Cl", "delta_h_ev": -1.336, "delta_g_ev": -1.315}
{"reaction": "COC(=O)c1ccnc(C(C)C)c1 + methane, C ⇌ methyl formate, COC=O + Cc1ccnc(C(C)C)c1", "delta_h_ev": 0.345, "delta_g_ev": 0.217}
{"reaction": "COC(=O)c1ccnc(C(C)C)c1 + chlorine, ClCl ⇌ COC(=O)c1cc(C(C)C)ncc1Cl + hydrogen chloride, Cl", "delta_h_ev": -1.038, "delta_g_ev": -1.019}